**Bond dissociation enthalpies (computed, isolated molecules, 298.15 K, ±2 kJ/mol)**

C#Cc1ccc(S(C)(=O)=O)cc1

bond  radicals formed                    bond dissociation enthalpy (kJ/mol)
C-S   C#Cc1ccc([S](=O)=O)cc1 + [CH3]     300.7
C-S   C#Cc1cc[c]cc1 + C[S](=O)=O         346.2
C-H   C#Cc1ccc(S([CH2])(=O)=O)cc1 + [H]  436.2
C-H   C#Cc1[c]cc(S(C)(=O)=O)cc1 + [H]    478.9
C-H   C#Cc1c[c]c(S(C)(=O)=O)cc1 + [H]    479.6
C-H   [C]#Cc1ccc(S(C)(=O)=O)cc1 + [H]    553.3
C-C   [C]#C + CS(=O)(=O)c1cc[c]cc1       583.7

C#Cc1ccc(SC)cc1

bond  radicals formed            bond dissociation enthalpy (kJ/mol)
C-S   C#Cc1ccc([S])cc1 + [CH3]   281.0
C-S   C#Cc1cc[c]cc1 + C[S]       363.1
C-H   C#Cc1ccc(S[CH2])cc1 + [H]  393.6
C-H   C#Cc1c[c]c(SC)cc1 + [H]    470.0
C-H   C#Cc1[c]cc(SC)cc1 + [H]    475.8
C-H   [C]#Cc1ccc(SC)cc1 + [H]    538.8
C-C   [C]#C + CSc1cc[c]cc1       588.5

C=C(C)c1ccc(C(N)=O)cc1

bond  radicals formed                   bond dissociation enthalpy (kJ/mol)
C-H   [CH2]C(=C)c1ccc(C(N)=O)cc1 + [H]  369.6
C-C   C=[C]c1ccc(C(N)=O)cc1 + [CH3]     388.0
C-N   C=C(C)c1ccc([C]=O)cc1 + [NH2]     409.6
C-C   C=C(C)c1cc[c]cc1 + N[C]=O         422.8
N-H   C=C(C)c1ccc(C([NH])=O)cc1 + [H]   461.4
C-H   C=C(C)c1c[c]c(C(N)=O)cc1 + [H]    463.0
C-H   [CH]=C(C)c1ccc(C(N)=O)cc1 + [H]   466.8
C-H   C=C(C)c1[c]cc(C(N)=O)cc1 + [H]    468.2
C-C   C=[C]C + NC(=O)c1cc[c]cc1         473.0